**Computed geometry of Cc1ccccc1O[C@@H]1CC[C@@H]2SCCC[C@@]2(Cl)[C@H]1Cl, C16H20Cl2OS (gas phase, Å, at the energy minimum)**

40
C16H20Cl2OS
C -2.357 -1.076 2.543
C 0.317 0.417 4.814
H 2.458 0.089 -2.559
H -2.055 -1.655 1.671
H -3.190 -0.445 2.232
H 3.066 -2.212 -3.145
C 0.908 1.336 3.961
C 2.050 -1.999 -2.807
H 1.449 0.661 0.376
C -1.218 -0.245 3.052
H 0.925 2.200 2.004
H 2.777 -0.865 -1.117
C 0.725 -0.323 -1.391
H -1.209 -1.081 5.011
C 0.837 0.920 -0.484
C 2.086 -0.738 -1.952
H 1.493 -1.011 -4.650
H 1.134 -2.738 -4.626
Cl 1.729 2.244 -1.322
H 1.714 -2.849 -2.214
H 0.110 0.701 -3.127
S -0.572 -1.537 -3.551
H -2.068 -0.395 -1.301
H -0.280 2.533 0.374
H -2.342 0.519 -2.781
O -1.144 0.756 0.950
C -0.309 -0.093 -2.498
C -0.604 0.688 2.204
C 1.148 -1.834 -4.020
C -0.741 -0.362 4.350
C -1.479 1.681 -1.186
Cl 0.187 -1.655 -0.291
C -0.499 1.544 -0.034
H -1.113 2.459 -1.859
C 0.451 1.477 2.651
H 0.673 0.304 5.827
H -2.430 2.018 -0.775
H -2.706 -1.757 3.316
C -1.650 0.375 -1.950
H 1.729 1.950 4.303

Rotational constants (GHz): 0.480, 0.187, 0.171